**Proton affinities, calculated (gas phase, 298.15 K, ±0.02 eV)**

CC(=O)Nc1cc(C=O)cc(OC(C)=O)c1:

ion formed	atom	proton affinity (eV)
CC(=O)Oc1cc(C=O)cc(NC(C)=[OH+])c1	O	9.268
CC(=O)Nc1cc(C=O)cc(OC(C)=[OH+])c1	O	8.862
CC(=O)Nc1cc(C=[OH+])cc(OC(C)=O)c1	O	8.830

NCC=NCN:

ion formed	atom	proton affinity (eV)
NCC=[NH+]CN	N	10.202
NCN=CC[NH3+]	N	9.898
NCC=NC[NH3+]	N	9.722

NCc1cc(C2CC2)on1:

ion formed	atom	proton affinity (eV)
NCc1cc(C2CC2)o[nH+]1	N	9.615
[NH3+]Cc1cc(C2CC2)on1	N	9.602

O=S(=O)(c1ccncn1)C1OCCC2SCCC21:

ion formed	atom	proton affinity (eV)
O=S(=O)(c1ccnc[nH+]1)C1OCCC2SCCC21	N	9.180
O=S(=O)(c1cc[nH+]cn1)C1OCCC2SCCC21	N	9.092
O=S(=O)(c1ccncn1)C1OCCC2[SH+]CCC21	S	8.794
O=S(=[OH+])(c1ccncn1)C1OCCC2SCCC21	O	8.607

CC(=O)Nc1ncccc1F:

ion formed	atom	proton affinity (eV)
CC(=[OH+])Nc1ncccc1F	O	9.666

CSc1ccnc(NC(C)=O)n1:

ion formed	atom	proton affinity (eV)
CSc1cc[nH+]c(NC(C)=O)n1	N	10.093
CSc1ccnc(NC(C)=O)[nH+]1	N	9.905
CSc1ccnc(NC(C)=[OH+])n1	O	9.789
C[SH+]c1ccnc(NC(C)=O)n1	S	8.355

Nc1ccc(C(=C=O)COc2ccccc2)cc1:

ion formed	atom	proton affinity (eV)
[NH3+]c1ccc(C(=C=O)COc2ccccc2)cc1	N	9.228

CC(=O)Nc1cocc1N(C)C:

ion formed	atom	proton affinity (eV)
CC(=O)Nc1cocc1[NH+](C)C	N	10.118

CCCC=Cc1cccc(NC(C)=O)c1:

ion formed	atom	proton affinity (eV)
CCCC=Cc1cccc(NC(C)=[OH+])c1	O	9.411

COCCCCSC:

ion formed	atom	proton affinity (eV)
COCCCC[SH+]C	S	9.316
C[OH+]CCCCSC	O	9.301

C=CC(N)OC#N:

ion formed	atom	proton affinity (eV)
C=CC([NH3+])OC#N	N	8.452